**Proton affinities of CC(=O)NC1NC1c1ccc(F)cc1, calculated (isolated molecules, 298.15 K, ±0.6 kcal/mol)**

ion formed: atom, proton affinity (kcal/mol)
- CC(=O)NC1[NH2+]C1c1ccc(F)cc1: N, 224.5
- CC(=[OH+])NC1NC1c1ccc(F)cc1: O, 221.6